Relaxed molecules, calculated positions (Å). Atoms in the order of the SMILES, hydrogens last

atom x y z
C1 -0.270 -0.941 -3.773
S2 -1.761 -0.285 -2.983
C3 -1.324 -0.435 -1.319
C4 -1.765 -1.250 -0.326
C5 -1.087 -0.868 0.878
C6 -0.279 0.155 0.501
O7 0.627 0.967 1.097
C8 0.925 0.795 2.422
C9 1.946 1.807 2.837
O10 0.426 -0.045 3.111
O11 -0.396 0.452 -0.805
H12 -0.116 -1.977 -3.488
H13 0.594 -0.339 -3.509
H14 -0.439 -0.877 -4.846
H15 -2.489 -2.036 -0.444
H16 -1.176 -1.285 1.860
H17 1.565 2.809 2.652
H18 2.848 1.679 2.243
H19 2.167 1.675 3.890

Bonds of each atom but hydrogen, with their lengths:
C1: S2 1.810, H12 1.085, H13 1.086, H14 1.088
S2: C1 1.810, C3 1.727
C3: S2 1.727, C4 1.358, O11 1.383
C4: C3 1.358, C5 1.434, H15 1.075
C5: C4 1.434, C6 1.357, H16 1.071
C6: C5 1.357, O7 1.355, O11 1.344
O7: C6 1.355, C8 1.369
C8: O7 1.369, C9 1.496, O10 1.196
C9: C8 1.496, H17 1.088, H18 1.088, H19 1.084
O10: C8 1.196
O11: C3 1.383, C6 1.344

Double bond: C8=O10
Aromatic bonds: C3:C4, C3:O11, C4:C5, C5:C6, C6:O11

SMILES: CSc1ccc(OC(C)=O)o1


atom x y z
C1 0.425 2.222 1.798
C2 -0.143 1.057 1.018
O3 -0.807 0.204 1.926
C4 0.992 0.327 0.314
O5 0.581 -0.940 -0.268
S6 -0.575 -0.901 -1.336
C7 -0.277 -2.459 -2.079
O8 -0.328 0.150 -2.268
O9 -1.832 -0.943 -0.655
H10 1.090 1.855 2.580
H11 -0.383 2.776 2.267
H12 0.981 2.896 1.147
H13 -0.846 1.428 0.267
H14 -1.362 -0.388 1.408
H15 1.424 0.944 -0.473
H16 1.754 0.034 1.031
H17 0.702 -2.440 -2.549
H18 -1.059 -2.597 -2.819
H19 -0.336 -3.224 -1.312

Bonds of each atom but hydrogen, with their lengths:
C1: C2 1.513, H10 1.090, H11 1.086, H12 1.090
C2: C1 1.513, O3 1.412, C4 1.522, H13 1.094
O3: C2 1.412, H14 0.963
C4: C2 1.522, O5 1.454, H15 1.089, H16 1.087
O5: C4 1.454, S6 1.574
S6: O5 1.574, C7 1.752, O8 1.426, O9 1.430
C7: S6 1.752, H17 1.086, H18 1.085, H19 1.085
O8: S6 1.426
O9: S6 1.430

Double bonds: S6=O8, S6=O9

SMILES: C[C@H](O)COS(C)(=O)=O


atom x y z
C1 1.917 -2.027 -3.301
C2 1.101 -1.682 -2.480
C3 0.136 -1.293 -1.525
C4 -1.140 -1.703 -1.291
C5 -1.607 -0.937 -0.181
C6 -0.587 -0.116 0.182
C7 -0.430 0.911 1.248
C8 -0.165 2.292 0.648
C9 0.678 0.522 2.226
O10 0.488 -0.320 -0.630
H11 2.633 -2.332 -4.022
H12 -1.667 -2.457 -1.848
H13 -2.574 -0.987 0.289
H14 -1.381 0.935 1.782
H15 -0.963 2.585 -0.033
H16 0.772 2.287 0.091
H17 -0.089 3.038 1.437
H18 1.636 0.475 1.710
H19 0.756 1.261 3.024
H20 0.484 -0.451 2.674

Bonds of each atom but hydrogen, with their lengths:
C1: C2 1.208, H11 1.061
C2: C1 1.208, C3 1.412
C3: C2 1.412, C4 1.361, O10 1.368
C4: C3 1.361, C5 1.427, H12 1.075
C5: C4 1.427, C6 1.359, H13 1.076
C6: C5 1.359, C7 1.489, O10 1.363
C7: C6 1.489, C8 1.529, C9 1.528, H14 1.091
C8: C7 1.529, H15 1.089, H16 1.090, H17 1.088
C9: C7 1.528, H18 1.089, H19 1.090, H20 1.089
O10: C3 1.368, C6 1.363

Triple bond: C1#C2
Aromatic bonds: C3:C4, C3:O10, C4:C5, C5:C6, C6:O10

SMILES: C#Cc1ccc(C(C)C)o1